Calculated effects of one substituent (isolated molecules, 298.15 K, ±2 kJ/mol)

**Bond dissociation enthalpy**

| substituent | molecule | product | bond dissociation enthalpy (kJ/mol) |
| --- | --- | --- | --- |
| methylthio | CSc1nc(CN)c[nH]1 | CSc1nc(CN)[c][nH]1 + [H] | 503.9 |
| ethynyl | C#Cc1nc(CN)c[nH]1 | C#Cc1nc(CN)[c][nH]1 + [H] | 503.2 |
| phenyl | NCc1c[nH]c(-c2ccccc2)n1 | NCc1[c][nH]c(-c2ccccc2)n1 + [H] | 503.1 |
| mercapto | NCc1c[nH]c(S)n1 | NCc1[c][nH]c(S)n1 + [H] | 502.4 |
| acetoxy | CC(=O)Oc1nc(CN)c[nH]1 | CC(=O)Oc1nc(CN)[c][nH]1 + [H] | 504.5 |
| carboxy | NCc1c[nH]c(C(=O)O)n1 | NCc1[c][nH]c(C(=O)O)n1 + [H] | 507.2 |
| benzyl | NCc1c[nH]c(Cc2ccccc2)n1 | NCc1[c][nH]c(Cc2ccccc2)n1 + [H] | 503.0 |
| hydroxymethyl | NCc1c[nH]c(CO)n1 | NCc1[c][nH]c(CO)n1 + [H] | 503.2 |
| amino | NCc1c[nH]c(N)n1 | NCc1[c][nH]c(N)n1 + [H] | 502.1 |
| methoxy | COc1nc(CN)c[nH]1 | COc1nc(CN)[c][nH]1 + [H] | 504.6 |
| bromo | NCc1c[nH]c(Br)n1 | NCc1[c][nH]c(Br)n1 + [H] | 504.2 |
| trifluoromethyl | NCc1c[nH]c(C(F)(F)F)n1 | NCc1[c][nH]c(C(F)(F)F)n1 + [H] | 506.1 |
| isopropyl | CC(C)c1nc(CN)c[nH]1 | CC(C)c1nc(CN)[c][nH]1 + [H] | 503.1 |
| ethyl | CCc1nc(CN)c[nH]1 | CCc1nc(CN)[c][nH]1 + [H] | 502.8 |
| fluoro | NCc1c[nH]c(F)n1 | NCc1[c][nH]c(F)n1 + [H] | 505.8 |
| tert-butyl | CC(C)(C)c1nc(CN)c[nH]1 | CC(C)(C)c1nc(CN)[c][nH]1 + [H] | 501.9 |
| aminomethyl | NCc1c[nH]c(CN)n1 | NCc1[c][nH]c(CN)n1 + [H] | 502.6 |
| acetamido | CC(=O)Nc1nc(CN)c[nH]1 | CC(=O)Nc1nc(CN)[c][nH]1 + [H] | 505.7 |
| vinyl | C=Cc1nc(CN)c[nH]1 | C=Cc1nc(CN)[c][nH]1 + [H] | 502.5 |
| methyl | Cc1nc(CN)c[nH]1 | Cc1nc(CN)[c][nH]1 + [H] | 502.5 |
| carbamoyl | NCc1c[nH]c(C(N)=O)n1 | NCc1[c][nH]c(C(N)=O)n1 + [H] | 505.1 |
| nitro | NCc1c[nH]c([N+](=O)[O-])n1 | NCc1[c][nH]c([N+](=O)[O-])n1 + [H] | 506.6 |
| methylsulfonyl | CS(=O)(=O)c1nc(CN)c[nH]1 | CS(=O)(=O)c1nc(CN)[c][nH]1 + [H] | 506.3 |
| formyl | NCc1c[nH]c(C=O)n1 | NCc1[c][nH]c(C=O)n1 + [H] | 503.3 |
| cyclopropyl | NCc1c[nH]c(C2CC2)n1 | NCc1[c][nH]c(C2CC2)n1 + [H] | 503.5 |
| chloro | NCc1c[nH]c(Cl)n1 | NCc1[c][nH]c(Cl)n1 + [H] | 504.5 |
| cyano | N#Cc1nc(CN)c[nH]1 | N#Cc1nc(CN)[c][nH]1 + [H] | 505.5 |
| dimethylamino | CN(C)c1nc(CN)c[nH]1 | CN(C)c1nc(CN)[c][nH]1 + [H] | 491.9 |
| acetyl | CC(=O)c1nc(CN)c[nH]1 | CC(=O)c1nc(CN)[c][nH]1 + [H] | 503.5 |
| H | NCc1c[nH]cn1 | NCc1[c][nH]cn1 + [H] | 503.6 |
| hydroxy | NCc1c[nH]c(O)n1 | NCc1[c][nH]c(O)n1 + [H] | 505.5 |
| methoxycarbonyl | COC(=O)c1nc(CN)c[nH]1 | COC(=O)c1nc(CN)[c][nH]1 + [H] | 503.8 |

| substituent | molecule | product | bond dissociation enthalpy (kJ/mol) |
| --- | --- | --- | --- |
| hydroxy | CC(C)CC(O)=S | [CH2]C(C)C + O[C]=S | 385.4 |
| amino | CC(C)CC(N)=S | [CH2]C(C)C + N[C]=S | 358.5 |
| 4-aminophenyl | CC(C)CC(=S)c1ccc(N)cc1 | [CH2]C(C)C + Nc1ccc([C]=S)cc1 | 344.2 |
| oxiranyl | CC(C)CC(=S)C1CO1 | [CH2]C(C)C + S=[C]C1CO1 | 361.9 |
| H | CC(C)CC=S | [CH2]C(C)C + [CH]=S | 357.1 |
| benzyl | CC(C)CC(=S)Cc1ccccc1 | [CH2]C(C)C + S=[C]Cc1ccccc1 | 361.9 |

**Deprotonation enthalpy**

| substituent | molecule | product | deprotonation enthalpy (kJ/mol) |
| --- | --- | --- | --- |
| acetyl | CC(=O)NCNC(=O)C(N)C(C)=O | CC(=O)NC[N-]C(=O)C(N)C(C)=O | 1440.6 |
| fluoro | CC(=O)NCNC(=O)C(N)F | CC(=O)NC[N-]C(=O)C(N)F | 1431.2 |
| aminomethyl | CC(=O)NCNC(=O)C(N)CN | CC(=O)NC[N-]C(=O)C(N)CN | 1453.9 |
| hydroxymethyl | CC(=O)NCNC(=O)C(N)CO | CC(=O)NC[N-]C(=O)C(N)CO | 1426.2 |
| methyl | CC(=O)NCNC(=O)C(C)N | CC(=O)NC[N-]C(=O)C(C)N | 1456.2 |
| phenyl | CC(=O)NCNC(=O)C(N)c1ccccc1 | CC(=O)NC[N-]C(=O)C(N)c1ccccc1 | 1440.8 |
| methylthio | CSC(N)C(=O)NCNC(C)=O | CSC(N)C(=O)[N-]CNC(C)=O | 1443.5 |
| cyclopropyl | CC(=O)NCNC(=O)C(N)C1CC1 | CC(=O)NC[N-]C(=O)C(N)C1CC1 | 1454.3 |
| methoxycarbonyl | COC(=O)C(N)C(=O)NCNC(C)=O | COC(=O)C(N)C(=O)[N-]CNC(C)=O | 1432.9 |
| hydroxy | CC(=O)NCNC(=O)C(N)O | CC(=O)NC[N-]C(=O)C(N)O | 1439.2 |
| amino | CC(=O)NCNC(=O)C(N)N | CC(=O)NC[N-]C(=O)C(N)N | 1451.2 |
| methylsulfonyl | CC(=O)NCNC(=O)C(N)S(C)(=O)=O | CC(=O)NC[N-]C(=O)C(N)S(C)(=O)=O | 1413.9 |
| dimethylamino | CC(=O)NCNC(=O)C(N)N(C)C | CC(=O)NC[N-]C(=O)C(N)N(C)C | 1462.6 |
| nitro | CC(=O)NCNC(=O)C(N)[N+](=O)[O-] | CC(=O)NC[N-]C(=O)C(N)[N+](=O)[O-] | 1414.0 |
| phenoxy | CC(=O)NCNC(=O)C(N)Oc1ccccc1 | CC(=O)NC[N-]C(=O)C(N)Oc1ccccc1 | 1427.2 |
| ethynyl | C#CC(N)C(=O)NCNC(C)=O | C#CC(N)C(=O)[N-]CNC(C)=O | 1439.5 |
| trifluoromethyl | CC(=O)NCNC(=O)C(N)C(F)(F)F | CC(=O)NC[N-]C(=O)C(N)C(F)(F)F | 1422.0 |
| isopropyl | CC(=O)NCNC(=O)C(N)C(C)C | CC(=O)NC[N-]C(=O)C(N)C(C)C | 1455.5 |
| tert-butyl | CC(=O)NCNC(=O)C(N)C(C)(C)C | CC(=O)NC[N-]C(=O)C(N)C(C)(C)C | 1450.4 |
| vinyl | C=CC(N)C(=O)NCNC(C)=O | C=CC(N)C(=O)[N-]CNC(C)=O | 1446.8 |
| ethyl | CCC(N)C(=O)NCNC(C)=O | CCC(N)C(=O)[N-]CNC(C)=O | 1455.7 |
| acetoxy | CC(=O)NCNC(=O)C(N)OC(C)=O | CC(=O)NC[N-]C(=O)C(N)OC(C)=O | 1438.0 |
| formyl | CC(=O)NCNC(=O)C(N)C=O | CC(=O)NC[N-]C(=O)C(N)C=O | 1430.1 |
| acetamido | CC(=O)NCNC(=O)C(N)NC(C)=O | CC(=O)NC[N-]C(=O)C(N)NC(C)=O | 1430.9 |
| carbamoyl | CC(=O)NCNC(=O)C(N)C(N)=O | CC(=O)NC[N-]C(=O)C(N)C(N)=O | 1431.1 |
| carboxy | CC(=O)NCNC(=O)C(N)C(=O)O | CC(=O)NC[N-]C(=O)C(N)C(=O)O | 1438.1 |
| methoxy | COC(N)C(=O)NCNC(C)=O | COC(N)C(=O)[N-]CNC(C)=O | 1451.4 |
| mercapto | CC(=O)NCNC(=O)C(N)S | CC(=O)NC[N-]C(=O)C(N)S | 1442.1 |
| cyano | CC(=O)NCNC(=O)C(N)C#N | CC(=O)NC[N-]C(=O)C(N)C#N | 1409.3 |
| bromo | CC(=O)NCNC(=O)C(N)Br | CC(=O)NC[N-]C(=O)C(N)Br | 1419.2 |
| H | CC(=O)NCNC(=O)CN | CC(=O)NC[N-]C(=O)CN | 1457.7 |
| benzyl | CC(=O)NCNC(=O)C(N)Cc1ccccc1 | CC(=O)NC[N-]C(=O)C(N)Cc1ccccc1 | 1447.5 |
| chloro | CC(=O)NCNC(=O)C(N)Cl | CC(=O)NC[N-]C(=O)C(N)Cl | 1427.2 |